**Computed heats of reaction (gas phase, 298.15 K, ±3 kJ/mol)**

reaction: reaction enthalpy (kJ/mol) | Gibbs energy of reaction (kJ/mol)
CS(=O)(=O)C1CCCC(N)N1 + ClCl = CS(=O)(=O)C1CCCC(N)(Cl)N1 + Cl: -149 | -145
CS(=O)(=O)C1CCCC(N)N1 + ClCl = CS(=O)(=O)C1(Cl)CCCC(N)N1 + Cl: -129 | -126
CS(=O)(=O)C1CCCC(O)N1 = CS(=O)(=O)C1CCCC(=O)N1 + [H][H]: 19 | -22
CS(=O)(=O)C1CCCC(O)N1 + ClCl = O=S(=O)(CCl)C1CCCC(O)N1 + Cl: -82 | -83
CS(=O)(=O)C1CCCC(O)N1 = CS(=O)(=O)C1CCC=CN1 + O: 47 | -5
CS(=O)(=O)C1CCCC(O)N1 + ClCl = CS(=O)(=O)C1CC(Cl)CC(O)N1 + Cl: -125 | -125
CS(=O)(=O)C1CCCC(S(C)(=O)=O)N1 + ClCl = CS(=O)(=O)C1CCC(Cl)C(S(C)(=O)=O)N1 + Cl: -115 | -112
CS(=O)(=O)C1CCCC(S(C)(=O)=O)N1 + ClCl = CS(=O)(=O)C1CCCC(Cl)(S(C)(=O)=O)N1 + Cl: -126 | -121